Conformers (calculated, isolated molecules, atoms numbered as in the SMILES, hydrogens last, machine-learned potential, ±0.4 kJ/mol):

COc1nc(SC#Cc2ccccc2)cnc1N[C@H](Cl)CO

conformer: shape | ΔE (kJ/mol)
- 1: C1-O2-C3-N4 0°; N4-C5-S6-C7 177°; N16-C17-N18-C19 -17°; C17-N18-C19-Cl20 -73°; N18-C19-C21-O22 55° | 0.00
- 2: C1-O2-C3-N4 0°; N4-C5-S6-C7 32°; N16-C17-N18-C19 -18°; C17-N18-C19-Cl20 -72°; N18-C19-C21-O22 54° | 5.31
- 3: C1-O2-C3-N4 1°; N4-C5-S6-C7 -40°; N16-C17-N18-C19 -16°; C17-N18-C19-Cl20 -73°; N18-C19-C21-O22 55° | 5.52
- 4: C1-O2-C3-N4 1°; N4-C5-S6-C7 -179°; N16-C17-N18-C19 -22°; C17-N18-C19-Cl20 -78°; N18-C19-C21-O22 -64° | 8.08
- 5: C1-O2-C3-N4 0°; N4-C5-S6-C7 -18°; N16-C17-N18-C19 -19°; C17-N18-C19-Cl20 -75°; N18-C19-C21-O22 -180° | 12.05

COc1nc([Si](C)(C)CCO)n[nH]1

- 1: C1-O2-C3-N4 -2°; N4-C5-Si6-C7 164°; C5-Si6-C9-C10 -64°; Si6-C9-C10-O11 77°; C9-C10-O11-H27 -57°; hydrogen bond O11-H···N4 1.90 Å | 0.00
- 2: C1-O2-C3-N4 1°; N4-C5-Si6-C7 -71°; C5-Si6-C9-C10 55°; Si6-C9-C10-O11 -84°; C9-C10-O11-H27 58°; hydrogen bond O11-H···N12 1.93 Å | 4.74
- 3: C1-O2-C3-N4 1°; N4-C5-Si6-C7 -64°; C5-Si6-C9-C10 51°; Si6-C9-C10-O11 -85°; C9-C10-O11-H27 58°; hydrogen bond O11-H···N12 1.92 Å | 4.95
- 4: C1-O2-C3-N4 -1°; N4-C5-Si6-C7 -112°; C5-Si6-C9-C10 34°; Si6-C9-C10-O11 49°; C9-C10-O11-H27 -88°; hydrogen bond O11-H···N12 1.99 Å | 5.11
- 5: C1-O2-C3-N4 1°; N4-C5-Si6-C7 -176°; C5-Si6-C9-C10 -61°; Si6-C9-C10-O11 -176°; C9-C10-O11-H27 -56° | 14.69

COc1nc2c(Cl)cc(C(F)F)cc2nc1S(N)(=O)=O

- 1: C1-O2-C3-N4 0°; C8-C9-C10-F11 42°; N15-C16-S17-N18 0°; C16-S17-N18-H27 65° | 0.00
- 2: C1-O2-C3-N4 -5°; C8-C9-C10-F11 -41°; N15-C16-S17-N18 -127°; C16-S17-N18-H27 75° | 6.01
- 3: C1-O2-C3-N4 -2°; C8-C9-C10-F11 45°; N15-C16-S17-N18 -125°; C16-S17-N18-H27 127° | 7.37

COc1nc2c([nH]1)[C@H](O)[C@@](CCO)(P(C)C)C2

- 1: C1-O2-C3-N4 -2°; C6-C8-O9-H23 178°; C8-C10-C11-C12 75°; C10-C11-C12-O13 -47°; C11-C12-O13-H28 83°; hydrogen bond O9-H···O13 1.95 Å | 0.00
- 2: C1-O2-C3-N4 2°; C6-C8-O9-H23 -54°; C8-C10-C11-C12 -71°; C10-C11-C12-O13 66°; C11-C12-O13-H28 -88°; hydrogen bond O9-H···O13 1.90 Å | 2.41
- 3: C1-O2-C3-N4 0°; C6-C8-O9-H23 -41°; C8-C10-C11-C12 63°; C10-C11-C12-O13 81°; C11-C12-O13-H28 -79° | 11.85
- 4: C1-O2-C3-N4 0°; C6-C8-O9-H23 178°; C8-C10-C11-C12 -64°; C10-C11-C12-O13 87°; C11-C12-O13-H28 -34°; hydrogen bond O13-H···O9 1.85 Å | 17.58
- 5: C1-O2-C3-N4 1°; C6-C8-O9-H23 -39°; C8-C10-C11-C12 66°; C10-C11-C12-O13 -50°; C11-C12-O13-H28 -33°; hydrogen bond O13-H···O9 1.92 Å | 20.44